Bond dissociation enthalpies, computed (gas phase, 298.15 K, ±2 kJ/mol)

CC(=O)OC(c1ccccc1)c1ccc(F)cc1

bond: radicals formed | bond dissociation enthalpy (kJ/mol)
- C-O: CC([O])=O + Fc1ccc([CH]c2ccccc2)cc1 | 301
- C-H: CC(=O)O[C](c1ccccc1)c1ccc(F)cc1 + [H] (hydrogen atom) | 354
- C-C: CC(=O)O[CH]c1ccc(F)cc1 + [c]1ccccc1 (phenyl radical) | 375
- C-C: CC(=O)O[CH]c1ccccc1 + Fc1cc[c]cc1 | 378
- C-C: [CH3] (methyl radical) + O=[C]OC(c1ccccc1)c1ccc(F)cc1 | 395
- C-H: [CH2]C(=O)OC(c1ccccc1)c1ccc(F)cc1 + [H] (hydrogen atom) | 413
- C-O: C[C]=O (acetyl radical) + [O]C(c1ccccc1)c1ccc(F)cc1 | 420
- C-H: CC(=O)OC(c1c[c]ccc1)c1ccc(F)cc1 + [H] (hydrogen atom) | 471
- C-H: CC(=O)OC(c1[c]cccc1)c1ccc(F)cc1 + [H] (hydrogen atom) | 473
- C-H: CC(=O)OC(c1cc[c]cc1)c1ccc(F)cc1 + [H] (hydrogen atom) | 473
- C-H: CC(=O)OC(c1[c]cc(F)cc1)c1ccccc1 + [H] (hydrogen atom) | 476
- C-H: CC(=O)OC(c1c[c]c(F)cc1)c1ccccc1 + [H] (hydrogen atom) | 482
- C-F: CC(=O)OC(c1cc[c]cc1)c1ccccc1 + [F] (fluorine atom) | 530

CC(=O)OCc1ccccc1

- C-O: CC([O])=O + [CH2]c1ccccc1 (benzyl radical) | 318
- C-H: CC(=O)O[CH]c1ccccc1 + [H] (hydrogen atom) | 361
- C-C: [CH3] (methyl radical) + O=[C]OCc1ccccc1 | 394
- C-H: [CH2]C(=O)OCc1ccccc1 + [H] (hydrogen atom) | 412
- C-O: C[C]=O (acetyl radical) + [O]Cc1ccccc1 | 418
- C-C: [CH2]OC(C)=O + [c]1ccccc1 (phenyl radical) | 426
- C-H: CC(=O)OCc1c[c]ccc1 + [H] (hydrogen atom) | 471
- C-H: CC(=O)OCc1cc[c]cc1 + [H] (hydrogen atom) | 472
- C-H: CC(=O)OCc1[c]cccc1 + [H] (hydrogen atom) | 472

CC(C)(C)C(C(N)=O)c1ccccc1

- C-C: C[C](C)C (tert-butyl radical) + NC(=O)[CH]c1ccccc1 | 306
- C-C: CC(C)(C)[CH]c1ccccc1 + N[C]=O | 319
- C-C: [CH3] (methyl radical) + C[C](C)C(C(N)=O)c1ccccc1 | 361
- C-H: CC(C)(C)[C](C(N)=O)c1ccccc1 + [H] (hydrogen atom) | 387
- C-C: CC(C)(C)[CH]C(N)=O + [c]1ccccc1 (phenyl radical) | 403
- C-N: CC(C)(C)C([C]=O)c1ccccc1 + [NH2] (amino radical) | 410
- C-H: [CH2]C(C)(C)C(C(N)=O)c1ccccc1 + [H] (hydrogen atom) | 428
- C-H: CC(C)(C)C(C(N)=O)c1[c]cccc1 + [H] (hydrogen atom) | 469
- N-H: CC(C)(C)C(C([NH])=O)c1ccccc1 + [H] (hydrogen atom) | 470
- C-H: CC(C)(C)C(C(N)=O)c1c[c]ccc1 + [H] (hydrogen atom) | 471
- C-H: CC(C)(C)C(C(N)=O)c1cc[c]cc1 + [H] (hydrogen atom) | 472

CC(C)(C)C(C=O)c1ccccc1

- C-C: C[C](C)C (tert-butyl radical) + O=C[CH]c1ccccc1 | 282
- C-C: CC(C)(C)[CH]c1ccccc1 + [CH]=O (formyl radical) | 302
- C-C: [CH3] (methyl radical) + C[C](C)C(C=O)c1ccccc1 | 360
- C-H: CC(C)(C)[C](C=O)c1ccccc1 + [H] (hydrogen atom) | 367
- C-H: CC(C)(C)C([C]=O)c1ccccc1 + [H] (hydrogen atom) | 369
- C-C: CC(C)(C)[CH]C=O + [c]1ccccc1 (phenyl radical) | 385
- C-H: [CH2]C(C)(C)C(C=O)c1ccccc1 + [H] (hydrogen atom) | 427
- C-H: CC(C)(C)C(C=O)c1[c]cccc1 + [H] (hydrogen atom) | 467
- C-H: CC(C)(C)C(C=O)c1c[c]ccc1 + [H] (hydrogen atom) | 471
- C-H: CC(C)(C)C(C=O)c1cc[c]cc1 + [H] (hydrogen atom) | 473

CC(C)(C)C(c1ccccc1)c1ccncc1

- C-C: C[C](C)C (tert-butyl radical) + [CH](c1ccccc1)c1ccncc1 | 274
- C-C: [CH3] (methyl radical) + C[C](C)C(c1ccccc1)c1ccncc1 | 350
- C-H: CC(C)(C)[C](c1ccccc1)c1ccncc1 + [H] (hydrogen atom) | 368
- C-C: CC(C)(C)[CH]c1ccccc1 + [c]1ccncc1 | 372
- C-C: CC(C)(C)[CH]c1ccncc1 + [c]1ccccc1 (phenyl radical) | 373
- C-H: [CH2]C(C)(C)C(c1ccccc1)c1ccncc1 + [H] (hydrogen atom) | 429
- C-H: CC(C)(C)C(c1c[c]ncc1)c1ccccc1 + [H] (hydrogen atom) | 449
- C-H: CC(C)(C)C(c1[c]cccc1)c1ccncc1 + [H] (hydrogen atom) | 457
- C-H: CC(C)(C)C(c1[c]cncc1)c1ccccc1 + [H] (hydrogen atom) | 460
- C-H: CC(C)(C)C(c1c[c]ccc1)c1ccncc1 + [H] (hydrogen atom) | 471
- C-H: CC(C)(C)C(c1cc[c]cc1)c1ccncc1 + [H] (hydrogen atom) | 473

CC(C)C(CF)c1ccccc1

- C-C: C[CH]C (isopropyl radical) + FC[CH]c1ccccc1 | 318
- C-C: CC(C)[CH]c1ccccc1 + [CH2]F | 329
- C-C: [CH3] (methyl radical) + C[CH]C(CF)c1ccccc1 | 366
- C-H: CC(C)[C](CF)c1ccccc1 + [H] (hydrogen atom) | 376
- C-H: C[C](C)C(CF)c1ccccc1 + [H] (hydrogen atom) | 406
- C-H: CC(C)C([CH]F)c1ccccc1 + [H] (hydrogen atom) | 415
- C-H: [CH2]C(C)C(CF)c1ccccc1 + [H] (hydrogen atom) | 425
- C-C: CC(C)[CH]CF + [c]1ccccc1 (phenyl radical) | 425
- C-H: CC(C)C(CF)c1[c]cccc1 + [H] (hydrogen atom) | 468
- C-H: CC(C)C(CF)c1c[c]ccc1 + [H] (hydrogen atom) | 470
- C-F: [CH2]C(c1ccccc1)C(C)C + [F] (fluorine atom) | 471
- C-H: CC(C)C(CF)c1cc[c]cc1 + [H] (hydrogen atom) | 472